Calculated electron affinities of radicals (isolated molecules, 298.15 K, ±2 kJ/mol)

radical: anion; electron affinity (kJ/mol)
[CH2]C(=O)OCc1ccc(C)cc1: [CH2-]C(=O)OCc1ccc(C)cc1; 181.4